**Computed conformers of O=C(O)c1ncnnc1C(F)F (gas phase, atoms numbered as in the SMILES, hydrogens last, ±0.1 kcal/mol)**

conformer: shape | relative energy (kcal/mol)
1: O1-C2-O3-H13 -179°; O1-C2-C4-N5 176°; N8-C9-C10-F11 103°; hydrogen bond O3-H···N5 2.00 Å | 0.00
2: O1-C2-O3-H13 180°; O1-C2-C4-N5 -180°; N8-C9-C10-F11 119°; hydrogen bond O3-H···N5 1.98 Å | 0.84
3: O1-C2-O3-H13 0°; O1-C2-C4-N5 144°; N8-C9-C10-F11 5° | 1.52
4: O1-C2-O3-H13 2°; O1-C2-C4-N5 59°; N8-C9-C10-F11 102° | 1.63
5: O1-C2-O3-H13 -2°; O1-C2-C4-N5 -45°; N8-C9-C10-F11 132° | 2.91